**Calculated acidities (gas phase, 298.15 K, ±1.8 kJ/mol)**

**Cc1cccnc1CN**

ion formed: atom; deprotonation enthalpy (kJ/mol)
Cc1cccnc1C[NH-]: N; 1626

**NC(=S)NO**

NC(=S)[N-]O: N; 1392
[NH-]C(=S)NO: N; 1413
NC(=S)N[O-]: O; 1416

**O=C(O)C=CC(F)(F)F**

O=C([O-])C=CC(F)(F)F: O; 1392

**C=C(O)CC(N)=O**

C=C([O-])CC(N)=O: O; 1430
C=C(O)CC([NH-])=O: N; 1442
C=C(O)[CH-]C(N)=O: C; 1467

**NC(=S)CB(O)O**

[NH-]C(=S)CB(O)O: N; 1413
NC(=S)CB([O-])O: O; 1429